Relaxed molecules: calculated positions (Å); atoms in the order of the SMILES, hydrogens last

**N#CCNC(=S)Nc1ccc(C#N)cc1**

23
N#CCNC(=S)Nc1ccc(C#N)cc1
N -1.746 2.901 -3.106
C -1.254 1.865 -3.243
C -0.640 0.543 -3.382
N -0.191 0.098 -2.078
C 0.560 -1.019 -1.952
S 1.096 -1.904 -3.247
N 0.858 -1.405 -0.675
C 0.545 -0.778 0.543
C 0.158 -1.581 1.618
C -0.117 -1.015 2.851
C -0.023 0.369 3.019
C -0.323 0.958 4.290
N -0.565 1.432 5.319
C 0.371 1.172 1.950
C 0.669 0.602 0.720
H -1.355 -0.151 -3.824
H 0.215 0.599 -4.055
H -0.670 0.462 -1.271
H 1.273 -2.322 -0.636
H 0.066 -2.650 1.478
H -0.417 -1.637 3.681
H 0.465 2.238 2.088
H 1.028 1.224 -0.086

Bonds of each atom but hydrogen, with their lengths:
N1: C2 1.155
C2: N1 1.155, C3 1.464
C3: C2 1.464, N4 1.449, H16 1.090, H17 1.090
N4: C3 1.449, C5 1.352, H18 1.007
C5: N4 1.352, S6 1.658, N7 1.367
S6: C5 1.658
N7: C5 1.367, C8 1.405, H19 1.007
C8: N7 1.405, C9 1.396, C15 1.397
C9: C8 1.396, C10 1.384, H20 1.082
C10: C9 1.384, C11 1.397, H21 1.080
C11: C10 1.397, C12 1.433, C14 1.394
C12: C11 1.433, N13 1.158
N13: C12 1.158
C14: C11 1.394, C15 1.388, H22 1.079
C15: C8 1.397, C14 1.388, H23 1.080

Angles: N1–C2–C3 179°, C2–C3–N4 109°, C3–N4–C5 121°, N4–C5–S6 123°, N4–C5–N7 116°, S6–C5–N7 121°, C5–N7–C8 129°, N7–C8–C9 118°, N7–C8–C15 122°, C9–C8–C15 120°, C8–C9–C10 120°, C9–C10–C11 120°, C10–C11–C12 120°, C10–C11–C14 120°, C12–C11–C14 120°, C11–C12–N13 180°, C11–C14–C15 120°, C8–C15–C14 120°

**N#C[C@@](O)(CF)CCCl**

16
N#C[C@@](O)(CF)CCCl
N 1.166 -2.102 1.402
C 0.748 -1.357 0.622
C 0.197 -0.393 -0.362
O 1.243 0.237 -1.066
C -0.711 -1.137 -1.330
F 0.062 -2.016 -2.066
C -0.596 0.693 0.359
C 0.264 1.476 1.330
Cl -0.723 2.728 2.129
H 1.670 -0.425 -1.619
H -1.475 -1.706 -0.803
H -1.160 -0.423 -2.018
H -0.998 1.366 -0.398
H -1.431 0.235 0.891
H 0.667 0.841 2.113
H 1.075 1.982 0.819

Bonds of each atom but hydrogen, with their lengths:
N1: C2 1.157
C2: N1 1.157, C3 1.484
C3: C2 1.484, O4 1.409, C5 1.522, C7 1.526
O4: C3 1.409, H10 0.962
C5: C3 1.522, F6 1.383, H11 1.089, H12 1.088
F6: C5 1.383
C7: C3 1.526, C8 1.515, H13 1.090, H14 1.091
C8: C7 1.515, Cl9 1.783, H15 1.086, H16 1.084
Cl9: C8 1.783

Angles: N1–C2–C3 179°, C2–C3–O4 110°, C2–C3–C5 109°, C2–C3–C7 110°, O4–C3–C5 110°, O4–C3–C7 108°, C5–C3–C7 110°, C3–C5–F6 108°, C3–C7–C8 112°, C7–C8–Cl9 110°

**CSC[Si](C)(C)C**

21
CSC[Si](C)(C)C
C -1.816 -3.066 0.060
S -0.277 -2.142 0.196
C -0.894 -0.473 -0.079
Si 0.494 0.801 -0.013
C 1.297 0.743 1.669
C 1.742 0.416 -1.344
C -0.273 2.477 -0.308
H -2.519 -2.753 0.830
H -2.260 -2.925 -0.924
H -1.580 -4.119 0.198
H -1.642 -0.233 0.682
H -1.382 -0.424 -1.057
H 2.078 1.501 1.755
H 0.567 0.925 2.459
H 1.749 -0.231 1.852
H 2.198 -0.560 -1.180
H 1.273 0.403 -2.329
H 2.537 1.163 -1.362
H -1.023 2.710 0.450
H 0.487 3.260 -0.274
H -0.756 2.526 -1.284

Bonds of each atom but hydrogen, with their lengths:
C1: S2 1.800, H8 1.089, H9 1.089, H10 1.088
S2: C1 1.800, C3 1.801
C3: S2 1.801, Si4 1.885, H11 1.094, H12 1.094
Si4: C3 1.885, C5 1.865, C6 1.865, C7 1.867
C5: Si4 1.865, H13 1.092, H14 1.091, H15 1.089
C6: Si4 1.865, H16 1.090, H17 1.091, H18 1.091
C7: Si4 1.867, H19 1.091, H20 1.092, H21 1.090

Angles: C1–S2–C3 100°, S2–C3–Si4 112°, C3–Si4–C5 109°, C3–Si4–C6 109°, C3–Si4–C7 107°, C5–Si4–C6 110°, C5–Si4–C7 110°, C6–Si4–C7 110°